Conformers of O=C(Oc1cncc2n[nH]nc12)C1CCC1, computed (gas phase, atoms numbered as in the SMILES, hydrogens last, ±0.4 kJ/mol):

conformer: shape | energy above the lowest (kJ/mol)
1: O1-C2-O3-C4 -9°; C2-O3-C4-C5 119°; O1-C2-C13-C14 96° | 0.00
2: O1-C2-O3-C4 -9°; C2-O3-C4-C5 118°; O1-C2-C13-C14 -8° | 1.08
3: O1-C2-O3-C4 -5°; C2-O3-C4-C5 115°; O1-C2-C13-C14 -49° | 1.26
4: O1-C2-O3-C4 3°; C2-O3-C4-C5 -114°; O1-C2-C13-C14 -10° | 1.30
5: O1-C2-O3-C4 -8°; C2-O3-C4-C5 117°; O1-C2-C13-C14 -143° | 3.49